Conformers of C=CC/C=C\OCC=C (computed, isolated molecules, atoms numbered as in the SMILES, hydrogens last, from a machine-learned potential, ±0.1 kcal/mol):

conformer  shape                                                                                        energy above the lowest (kcal/mol)
1          C1-C2-C3-C4 -7°; C2-C3-C4-C5 111°; C4-C5-O6-C7 -162°; C5-O6-C7-C8 79°; O6-C7-C8-C9 3°        0.00
2          C1-C2-C3-C4 118°; C2-C3-C4-C5 117°; C4-C5-O6-C7 -172°; C5-O6-C7-C8 79°; O6-C7-C8-C9 3°       0.32
3          C1-C2-C3-C4 -118°; C2-C3-C4-C5 -114°; C4-C5-O6-C7 -178°; C5-O6-C7-C8 -69°; O6-C7-C8-C9 126°  0.55
4          C1-C2-C3-C4 118°; C2-C3-C4-C5 109°; C4-C5-O6-C7 175°; C5-O6-C7-C8 179°; O6-C7-C8-C9 0°       0.79